Reaction enthalpies from bond strengths (computed, isolated molecules, 298.15 K, bond dissociation enthalpies in kJ/mol, ±2 kJ/mol)

CCC(C)OP(=O)(O)O + OO (hydrogen peroxide) → CO (methanol) + CCC(O)OP(=O)(O)O
Broken: C-C in CCC(C)OP(=O)(O)O 382.2, O-O in OO (hydrogen peroxide) 209.5
Formed: C-O in CO (methanol) 384.1, C-O in CCC(O)OP(=O)(O)O 435.4
ΔH = 591.7 - 819.5 = -227.8 kJ/mol

CCC(C)OS(=O)(=O)O + O (water) → CO (methanol) + CC(C)OS(=O)(=O)O
Broken: C-C in CCC(C)OS(=O)(=O)O 383.0, O-H in O (water) 496.4
Formed: C-O in CO (methanol) 384.1, C-H in CC(C)OS(=O)(=O)O 431.9
ΔH = 879.4 - 816.0 = 63.4 kJ/mol

CCCC(C)N[N+](=O)[O-] + CCl (chloromethane) → CC (ethane) + CC(CCCl)N[N+](=O)[O-]
Broken: C-C in CCCC(C)N[N+](=O)[O-] 373.4, C-Cl in CCl (chloromethane) 349.7
Formed: C-C in CC (ethane) 376.5, C-Cl in CC(CCCl)N[N+](=O)[O-] 351.8
ΔH = 723.1 - 728.3 = -5.2 kJ/mol